S11 clusters (machine-learned potential, ±0.05 eV), calculated

isomer,shape,neighbours per atom,mean bond (Å),relative energy (eV)
A,compact,2.0,2.05,0.0
B,compact,2.0,2.05,0.1
C,flattened,2.0,2.06,0.3
D,compact,2.0,2.06,0.3
E,flattened,2.0,2.06,0.3

Isomer A (Å):
S 2.738 0.583 -0.823
S -1.463 1.886 -1.831
S -1.374 1.714 0.218
S 0.642 0.620 3.077
S -2.090 -0.164 0.606
S 1.757 1.368 -2.414
S 0.164 -1.314 2.637
S -0.384 -1.297 0.653
S -0.119 0.523 -2.541
S 2.565 0.959 2.416
S 2.507 2.022 0.692

Isomer B (Å):
11
S11
S       0.777      3.686      2.790
S       1.445      1.925      0.145
S      -1.122      3.930      3.526
S       0.486      0.296      0.969
S       0.438      3.593      0.750
S      -1.404     -0.665      4.285
S       0.442     -0.726      5.166
S       1.659      0.486      4.045
S      -2.331      1.075      4.830
S       1.895     -0.465      2.252
S      -2.281      2.289      3.169

Isomer C (Å):
atom,x,y,z
S,-0.060,0.381,-0.900
S,-0.642,0.784,1.034
S,-2.507,1.604,1.032
S,3.111,0.964,-0.648
S,1.383,1.701,-1.499
S,0.138,5.035,2.510
S,3.693,2.441,0.672
S,1.019,3.939,1.098
S,-2.414,3.658,1.112
S,2.259,2.533,2.095
S,-1.664,4.049,2.972